Enthalpies of isomers (calculated, isolated molecules, 298.15 K)

**C17H19NO2S (±4 kJ/mol)**

isomer: ΔH relative to the lowest isomer listed (kJ/mol)
O=C(O)c1ccc2c(CC[C@H]3CCCSC3)cncc2c1: 0
O=S(=O)(Nc1ccccc1)[C@H]1CCCc2ccccc2C1: 83

**C8H13NO2 (±0.9 kJ/mol)**

CC(=O)[C@H]1CCC[C@@H]1C(N)=O: 0
CC(=O)[C@H]1CCC[C@H]1C(N)=O: 12

**C8H11BrN4O2S (±3 kJ/mol)**

CC(=O)N[C@H](C(N)=O)N(C)c1ncc(Br)s1: 0
O=S(=O)(Nc1ccc(Br)nn1)[C@H]1CCCN1: 206

**C8H15NO3Si (±1 kJ/mol)**

C=C[C@H](O/C=C/[N+](=O)[O-])[Si](C)(C)C: 0
C=C[C@H](O/C=C\[N+](=O)[O-])[Si](C)(C)C: 12

**C7H10BrF3 (±2 kJ/mol)**

FC(F)(F)CC[C@H](Br)C1CC1: 110
FC(F)(F)[C@@H]1CC[C@@H](Br)CC1: 0
FC(F)(F)[C@H]1CCCC[C@H]1Br: 15
FC(F)(F)[C@H](Br)CC1CCC1: 126
C=C(C)[C@H](Br)CCC(F)(F)F: 77

**C10H13F3N4O4S (±1.3 kJ/mol)**

CO[C@H](NC(=O)[C@]1(OC)C[C@@H](C(F)(F)F)CS1)c1nnon1: 0
CO[C@H](NC(=O)[C@@]1(OC)C[C@@H](C(F)(F)F)CS1)c1nnon1: 6
CO[C@H](NC(=O)[C@@]1(OC)C[C@H](C(F)(F)F)CS1)c1nnon1: 0
CO[C@H](NC(=O)[C@]1(OC)C[C@H](C(F)(F)F)CS1)c1nnon1: 6

**C11H10FOP (±3 kJ/mol)**

Fc1ccc([P@H]Cc2ccco2)cc1: 0
Fc1ccc(C[P@H]c2ccco2)cc1: 2

**C5H4FN3O4S (±3 kJ/mol)**

NS(=O)(=O)c1cnc(F)cc1[N+](=O)[O-]: 0
CS(=O)(=O)c1cc(F)nc([N+](=O)[O-])n1: 37